Computed conformers (isolated molecules, atoms numbered as in the SMILES, hydrogens last, ±0.1 kcal/mol)

C#C[C@H]1CC[C@H](C(F)(F)F)[C@@H]2C[C@H](S)CCC[C@@]12S:

conformer	shape	energy above the lowest (kcal/mol)
1	C5-C6-C7-F8 -166°; C12-C13-S14-H31 64°; C17-C18-S19-H38 166°; C2 on C3 axial; C7 on C6 axial; C12 on C11 equatorial; C17 on C18 equatorial; S19 on C18 axial	0.00
2	C5-C6-C7-F8 -176°; C12-C13-S14-H31 -64°; C17-C18-S19-H38 173°; C2 on C3 axial; C7 on C6 axial; C12 on C11 equatorial; C17 on C18 equatorial; S19 on C18 axial	0.26
3	C5-C6-C7-F8 64°; C12-C13-S14-H31 -173°; C17-C18-S19-H38 173°; C2 on C3 axial; C7 on C6 axial; C12 on C11 equatorial; C17 on C18 equatorial; S19 on C18 axial	0.39
4	C5-C6-C7-F8 80°; C12-C13-S14-H31 -172°; C17-C18-S19-H38 -85°; C2 on C3 axial; C7 on C6 axial; C12 on C11 equatorial; C17 on C18 equatorial; S19 on C18 axial	0.86
5	C5-C6-C7-F8 70°; C12-C13-S14-H31 53°; C17-C18-S19-H38 -63°; C2 on C3 axial; C7 on C6 axial; C12 on C11 equatorial; C17 on C18 equatorial; S19 on C18 axial	1.29

CCc1cn([Si](C)(C)C)c(O)c1C(C)(C)C:

conformer	shape	energy above the lowest (kcal/mol)
1	C1-C2-C3-C4 0°; C4-N5-Si6-C7 -1°; N5-C10-O11-H32 174°; C10-C12-C13-C14 -179°	0.00
2	C1-C2-C3-C4 -103°; C4-N5-Si6-C7 -118°; N5-C10-O11-H32 -156°; C10-C12-C13-C14 -35°	0.09
3	C1-C2-C3-C4 -96°; C4-N5-Si6-C7 -121°; N5-C10-O11-H32 158°; C10-C12-C13-C14 -171°	0.21

OCCn1cnc(O)c1:

conformer	shape	energy above the lowest (kcal/mol)
1	H10-O1-C2-C3 -65°; O1-C2-C3-N4 61°; C2-C3-N4-C5 -102°; N6-C7-O8-H16 -1°	0.00
2	H10-O1-C2-C3 -163°; O1-C2-C3-N4 69°; C2-C3-N4-C5 -90°; N6-C7-O8-H16 0°	1.40
3	H10-O1-C2-C3 167°; O1-C2-C3-N4 -73°; C2-C3-N4-C5 -111°; N6-C7-O8-H16 -1°	1.54
4	H10-O1-C2-C3 -179°; O1-C2-C3-N4 -179°; C2-C3-N4-C5 -102°; N6-C7-O8-H16 1°	1.74
5	H10-O1-C2-C3 -77°; O1-C2-C3-N4 -177°; C2-C3-N4-C5 103°; N6-C7-O8-H16 0°	2.19

CCOc1cccnc1O:

conformer	shape	energy above the lowest (kcal/mol)
1	C1-C2-O3-C4 180°; C2-O3-C4-C5 0°; N8-C9-O10-H19 0°	0.00
2	C1-C2-O3-C4 180°; C2-O3-C4-C5 0°; N8-C9-O10-H19 180°	0.52
3	C1-C2-O3-C4 -178°; C2-O3-C4-C5 -114°; N8-C9-O10-H19 -1°	1.19
4	C1-C2-O3-C4 -78°; C2-O3-C4-C5 -4°; N8-C9-O10-H19 0°	1.27
5	C1-C2-O3-C4 -77°; C2-O3-C4-C5 -5°; N8-C9-O10-H19 -180°	1.64

CSc1cncnc1C#CC1(C(C)=O)CCCCCC1:

conformer	shape	energy above the lowest (kcal/mol)
1	C1-S2-C3-C4 1°; C10-C11-C12-C13 -30°	0.00
2	C1-S2-C3-C4 2°; C10-C11-C12-C13 59°	0.27
3	C1-S2-C3-C4 -114°; C10-C11-C12-C13 59°	0.52
4	C1-S2-C3-C4 -112°; C10-C11-C12-C13 17°	0.86
5	C1-S2-C3-C4 113°; C10-C11-C12-C13 -21°	1.16

CCC#CCc1ccc(C#N)cc1:

conformer	shape	energy above the lowest (kcal/mol)
1	C4-C5-C6-C7 -90°	0.00
2	C4-C5-C6-C7 89°	0.02
3	C4-C5-C6-C7 89°	0.05
4	C4-C5-C6-C7 -89°	0.06
5	C4-C5-C6-C7 89°	0.07